Computed conformers of CC(C)(C)c1nncc(NC(=O)c2ccccc2)c1N (isolated molecules, atoms numbered as in the SMILES, hydrogens last, from a machine-learned potential, ±0.004 eV)

conformer,shape,relative energy (eV)
1,C1-C2-C5-N6 -118°; C8-C9-N10-C11 -134°; C9-N10-C11-O12 -4°; N10-C11-C13-C14 -157°; C9-C19-N20-H37 -40°; hydrogen bond N20-H···O12 1.88 Å,0.000
2,C1-C2-C5-N6 -118°; C8-C9-N10-C11 -132°; C9-N10-C11-O12 -9°; N10-C11-C13-C14 -27°; C9-C19-N20-H37 -170°; hydrogen bond N20-H···O12 1.87 Å,0.027
3,C1-C2-C5-N6 -3°; C8-C9-N10-C11 -20°; C9-N10-C11-O12 -8°; N10-C11-C13-C14 -24°; C9-C19-N20-H37 -49°,0.112
4,C1-C2-C5-N6 -115°; C8-C9-N10-C11 21°; C9-N10-C11-O12 5°; N10-C11-C13-C14 161°; C9-C19-N20-H37 171°,0.123